Relaxed molecules, computed positions (Å). Atoms in no particular order

Positions:
C1 -1.197 -1.892 0.094
O2 -0.548 2.321 0.702
H3 1.887 2.813 0.482
C4 0.279 1.445 0.681
H5 -0.646 -2.462 -0.658
N6 -0.034 0.084 0.842
F7 2.558 -0.250 -0.422
H8 -4.859 -2.265 -0.479
C9 1.763 1.741 0.593
H10 -1.168 0.104 -0.885
C11 -3.815 -2.165 -0.319
F12 1.746 1.268 -1.713
C13 -2.630 -2.062 -0.128
H14 -0.902 -2.262 1.075
F15 3.662 1.564 -0.766
C16 -0.795 -0.452 -0.021
C17 2.435 1.070 -0.580
H18 2.262 1.403 1.499

Bonds of each atom but hydrogen, with their lengths:
C1: H5 1.093, C13 1.460, H14 1.089, C16 1.499
O2: C4 1.205
C4: O2 1.205, N6 1.406, C9 1.516
N6: C4 1.406, C16 1.269
F7: C17 1.335
C9: H3 1.085, C4 1.516, C17 1.509, H18 1.088
C11: H8 1.061, C13 1.205
F12: C17 1.341
C13: C1 1.460, C11 1.205
F15: C17 1.336
C16: C1 1.499, N6 1.269, H10 1.093
C17: F7 1.335, C9 1.509, F12 1.341, F15 1.336

Double bonds: O2=C4, N6=C16
Triple bond: C11#C13

SMILES: C#CC/C=N/C(=O)CC(F)(F)F

Atoms in the order of the SMILES: C11, C13, C1, C16, N6, C4, O2, C9, C17, F7, F12, F15

Positions:
H1 0.403 0.129 1.038
H2 3.389 0.761 -1.192
H3 2.460 -0.276 0.024
F4 -1.100 2.002 -2.211
C5 -0.938 -1.341 0.630
C6 -1.153 -1.785 1.886
H7 -1.849 -2.582 2.079
C8 1.308 0.738 -1.425
N9 -0.035 -0.382 0.285
F10 -0.710 2.364 -0.118
C11 -0.437 -1.203 2.965
N12 0.195 -0.677 3.785
F13 -2.275 1.005 -0.704
H14 -0.441 -0.445 -1.733
H15 1.322 1.395 -2.284
C16 -1.044 1.427 -1.005
H17 -1.483 -1.780 -0.195
C18 -0.054 0.263 -0.996
C19 2.443 0.389 -0.828

Bonds of each atom but hydrogen, with their lengths:
F4: C16 1.337
C5: C6 1.349, N9 1.362, H17 1.082
C6: C5 1.349, H7 1.076, C11 1.420
C8: H15 1.082, C18 1.505, C19 1.329
N9: H1 1.010, C5 1.362, C18 1.434
F10: C16 1.333
C11: C6 1.420, N12 1.161
N12: C11 1.161
F13: C16 1.336
C16: F4 1.337, F10 1.333, F13 1.336, C18 1.528
C18: C8 1.505, N9 1.434, H14 1.093, C16 1.528
C19: H2 1.080, H3 1.081, C8 1.329

Double bonds: C5=C6, C8=C19
Triple bond: C11#N12

SMILES: C=C[C@@H](N/C=C\C#N)C(F)(F)F

Atoms in the order of the SMILES: C19, C8, C18, N9, C5, C6, C11, N12, C16, F4, F10, F13